Computed enthalpies of homolysis (gas phase, 298.15 K, ±0.4 kcal/mol)

C=CCNC=C[SiH3]

| bond | radicals formed | enthalpy of homolysis (kcal/mol) |
| --- | --- | --- |
| C-N | [CH2]C=C (allyl radical) + [NH]C=C[SiH3] | 58.7 |
| C-H | C=C[CH]NC=C[SiH3] + [H] (hydrogen atom) | 77.6 |
| N-H | C=CC[N]C=C[SiH3] + [H] (hydrogen atom) | 87.3 |
| Si-H | C=CCNC=C[SiH2] + [H] (hydrogen atom) | 89.9 |
| C-C | [CH]=C (vinyl radical) + [CH2]NC=C[SiH3] | 91.6 |
| C-N | C=CC[NH] + [CH]=C[SiH3] | 100.5 |
| C-Si | [CH]=CNCC=C + [SiH3] | 101.4 |
| C-H | C=CCNC=[C][SiH3] + [H] (hydrogen atom) | 105.6 |
| C-H | C=CCN[C]=C[SiH3] + [H] (hydrogen atom) | 106.7 |
| C-H | C=[C]CNC=C[SiH3] + [H] (hydrogen atom) | 108.6 |
| C-H | [CH]=CCNC=C[SiH3] + [H] (hydrogen atom) | 111.9 |

C=CNC(Br)C=C

| bond | radicals formed | enthalpy of homolysis (kcal/mol) |
| --- | --- | --- |
| C-Br | C=C[CH]NC=C + [Br] (bromine atom) | 52.1 |
| C-N | C=C[NH] + C=C[CH]Br | 61.0 |
| C-H | C=CN[C](Br)C=C + [H] (hydrogen atom) | 84.2 |
| N-H | C=C[N]C(Br)C=C + [H] (hydrogen atom) | 88.1 |
| C-C | C=CN[CH]Br + [CH]=C (vinyl radical) | 96.9 |
| C-N | [CH]=C (vinyl radical) + C=CC([NH])Br | 101.9 |
| C-H | C=[C]C(Br)NC=C + [H] (hydrogen atom) | 107.5 |
| C-H | C=[C]NC(Br)C=C + [H] (hydrogen atom) | 108.5 |
| C-H | [CH]=CC(Br)NC=C + [H] (hydrogen atom) | 111.2 |
| C-H | [CH]=CNC(Br)C=C + [H] (hydrogen atom) | 113.3 |

C=CNC(C#CC)C=C

| bond | radicals formed | enthalpy of homolysis (kcal/mol) |
| --- | --- | --- |
| C-N | C=C[NH] + C=C[CH]C#CC | 48.9 |
| C-H | C=CN[C](C#CC)C=C + [H] (hydrogen atom) | 73.5 |
| C-C | C=CN[CH]C#CC + [CH]=C (vinyl radical) | 80.9 |
| N-H | C=C[N]C(C#CC)C=C + [H] (hydrogen atom) | 86.7 |
| C-H | [CH2]C#CC(C=C)NC=C + [H] (hydrogen atom) | 91.1 |
| C-C | C=C[CH]NC=C + [C]#CC | 100.3 |
| C-N | [CH]=C (vinyl radical) + C=CC([NH])C#CC | 100.5 |
| C-H | C=[C]NC(C#CC)C=C + [H] (hydrogen atom) | 107.2 |
| C-H | C=[C]C(C#CC)NC=C + [H] (hydrogen atom) | 110.2 |
| C-H | [CH]=CC(C#CC)NC=C + [H] (hydrogen atom) | 112.0 |
| C-H | [CH]=CNC(C#CC)C=C + [H] (hydrogen atom) | 113.7 |
| C-C | [C]#CC(C=C)NC=C + [CH3] (methyl radical) | 125.1 |

C=CNC(C#N)C=C

| bond | radicals formed | enthalpy of homolysis (kcal/mol) |
| --- | --- | --- |
| C-N | C=C[NH] + C=C[CH]C#N | 51.0 |
| C-H | C=CN[C](C#N)C=C + [H] (hydrogen atom) | 72.4 |
| C-C | C=CN[CH]C#N + [CH]=C (vinyl radical) | 82.6 |
| N-H | C=C[N]C(C#N)C=C + [H] (hydrogen atom) | 86.9 |
| C-C | C=C[CH]NC=C + [C]#N | 95.6 |
| C-N | [CH]=C (vinyl radical) + C=CC([NH])C#N | 101.7 |
| C-H | C=[C]NC(C#N)C=C + [H] (hydrogen atom) | 108.2 |
| C-H | C=[C]C(C#N)NC=C + [H] (hydrogen atom) | 111.0 |
| C-H | [CH]=CC(C#N)NC=C + [H] (hydrogen atom) | 112.7 |
| C-H | [CH]=CNC(C#N)C=C + [H] (hydrogen atom) | 113.9 |